Proton affinities, calculated (isolated molecules, 298.15 K, ±0.02 eV)

**COP(=O)(OC)OCc1cccs1**

ion formed	atom	proton affinity (eV)
COP(=[OH+])(OC)OCc1cccs1	O	9.441
COP(=O)(OCc1cccs1)[OH+]C	O	8.298
COP(=O)(OC)[OH+]Cc1cccs1	O	8.197

**COc1ccc2ccc(F)cc2n1**

ion formed	atom	proton affinity (eV)
COc1ccc2ccc(F)cc2[nH+]1	N	9.723
C[OH+]c1ccc2ccc(F)cc2n1	O	8.048

**C#CCC(=O)Cl**

ion formed	atom	proton affinity (eV)
C#CCC(=[OH+])Cl	O	7.809

**C#Cc1nc(N(C)C)co1**

ion formed	atom	proton affinity (eV)
C#Cc1nc([NH+](C)C)co1	N	9.419
C#Cc1[nH+]c(N(C)C)co1	N	9.409

**C#CCNS(=O)(=O)c1cccc(C=C)c1**

ion formed	atom	proton affinity (eV)
C#CCNS(=O)(=[OH+])c1cccc(C=C)c1	O	8.538

**COC(C)=S**

ion formed	atom	proton affinity (eV)
COC(C)=[SH+]	S	8.773
C[OH+]C(C)=S	O	7.558